# Bonds broken and formed, calculated (isolated molecules, 298.15 K, bond dissociation enthalpies in kcal/mol, ±0.5 kcal/mol)

Fc1csc(S)n1 + N -> NS + Fc1cscn1; broken S-C in Fc1csc(S)n1 87.6, N-H in N 107.2; formed S-N in NS 66.6, C-H in Fc1cscn1 112.8; ΔH 194.8 - 179.4 = 15.4 kcal/mol